**Electron affinities of radicals, calculated (gas phase, 298.15 K, ±0.5 kcal/mol)**

{"radical": "[NH]CC(Cl)CCC1CO1", "anion": "[NH-]CC(Cl)CCC1CO1", "electron_affinity_kcal_per_mol": 31.3}
{"radical": "NCC(Cl)CCC[O]", "anion": "NCC(Cl)CCC[O-]", "electron_affinity_kcal_per_mol": 54.4}